Computed positions (Å), relaxed molecules. Atoms in the order of the SMILES, hydrogens last

**N#C/C=N\Cc1cccs1**

Bonds of each atom but hydrogen, with their lengths:
N1: C2 1.158
C2: N1 1.158, C3 1.452
C3: C2 1.452, N4 1.270, H11 1.083
N4: C3 1.270, C5 1.464
C5: N4 1.464, C6 1.496, H12 1.089, H13 1.092
C6: C5 1.496, C7 1.368, S10 1.719
C7: C6 1.368, C8 1.423, H14 1.081
C8: C7 1.423, C9 1.366, H15 1.078
C9: C8 1.366, S10 1.711, H16 1.076
S10: C6 1.719, C9 1.711

C3=N4 Z: C2 and C5 on the same side

{"atoms": ["N", "C", "C", "N", "C", "C", "C", "C", "C", "S", "H", "H", "H", "H", "H", "H"],
 "positions": [[3.015, -0.216, 1.564], [2.481, 0.7, 1.099], [1.796, 1.834, 0.504], [0.535, 1.984, 0.489], [-0.296, 0.947, 1.104], [-0.794, 0.005, 0.054], [-0.364, -1.274, -0.171], [-1.018, -1.888, -1.275], [-1.925, -1.056, -1.867], [-1.989, 0.468, -1.091], [2.427, 2.579, 0.036], [-1.125, 1.456, 1.593], [0.248, 0.368, 1.853], [0.391, -1.753, 0.436], [-0.826, -2.895, -1.61], [-2.556, -1.257, -2.715]]}

**C#CCC(=O)/C=C/OC**

Bonds of each atom but hydrogen, with their lengths:
C1: C2 1.204, H10 1.062
C2: C1 1.204, C3 1.459
C3: C2 1.459, C4 1.529, H11 1.087, H12 1.093
C4: C3 1.529, O5 1.216, C6 1.469
O5: C4 1.216
C6: C4 1.469, C7 1.344, H13 1.079
C7: C6 1.344, O8 1.334, H14 1.082
O8: C7 1.334, C9 1.422
C9: O8 1.422, H15 1.084, H16 1.090, H17 1.090

C6=C7 E: C4 and O8 on opposite sides

{"atoms": ["C", "C", "C", "C", "O", "C", "C", "O", "C", "H", "H", "H", "H", "H", "H", "H", "H"],
 "positions": [[1.325, -0.869, 2.719], [1.784, -0.42, 1.7], [2.322, 0.141, 0.465], [1.298, 0.879, -0.398], [1.643, 1.874, -1.005], [-0.048, 0.297, -0.479], [-0.952, 0.887, -1.279], [-2.215, 0.515, -1.494], [-2.658, -0.637, -0.788], [0.933, -1.262, 3.624], [3.13, 0.838, 0.674], [2.734, -0.664, -0.149], [-0.268, -0.578, 0.113], [-0.688, 1.77, -1.845], [-3.692, -0.786, -1.076], [-2.587, -0.476, 0.288], [-2.063, -1.506, -1.068]]}

**C=CC/C=C/S[C@@H](C=C)C(N)=O**

Bonds of each atom but hydrogen, with their lengths:
C1: C2 1.332, H13 1.080, H14 1.082
C2: C1 1.332, C3 1.505, H15 1.084
C3: C2 1.505, C4 1.495, H16 1.094, H17 1.094
C4: C3 1.495, C5 1.334, H18 1.086
C5: C4 1.334, S6 1.755, H19 1.085
S6: C5 1.755, C7 1.813
C7: S6 1.813, C8 1.504, C10 1.539, H20 1.095
C8: C7 1.504, C9 1.331, H21 1.081
C9: C8 1.331, H22 1.081, H23 1.079
C10: C7 1.539, N11 1.355, O12 1.215
N11: C10 1.355, H24 1.004, H25 1.004
O12: C10 1.215

C7 [C@@H]: H20, C8, C10 clockwise seen from S6
C4=C5 E: C3 and S6 on opposite sides

{"atoms": ["C", "C", "C", "C", "C", "S", "C", "C", "C", "C", "N", "O", "H", "H", "H", "H", "H", "H", "H", "H", "H", "H", "H", "H", "H"],
 "positions": [[-1.299, 0.955, -3.672], [-1.626, -0.295, -3.349], [-1.061, -1.069, -2.189], [0.103, -0.41, -1.521], [0.053, 0.09, -0.285], [1.386, 0.983, 0.427], [1.229, 0.453, 2.154], [0.009, 0.964, 2.87], [-0.783, 1.95, 2.454], [1.378, -1.067, 2.346], [2.305, -1.663, 1.557], [0.757, -1.659, 3.206], [-1.758, 1.446, -4.518], [-0.577, 1.52, -3.098], [-2.362, -0.82, -3.947], [-1.854, -1.245, -1.456], [-0.758, -2.057, -2.548], [1.017, -0.314, -2.099], [-0.846, 0.022, 0.318], [2.117, 0.888, 2.625], [-0.194, 0.458, 3.804], [-0.612, 2.462, 1.517], [-1.624, 2.261, 3.055], [2.374, -2.663, 1.614], [2.626, -1.193, 0.73]]}

**COC(CNC(C)=O)(OC)C(C)C**

Bonds of each atom but hydrogen, with their lengths:
C1: O2 1.418, H14 1.086, H15 1.090, H16 1.093
O2: C1 1.418, C3 1.418
C3: O2 1.418, C4 1.530, O9 1.411, C11 1.536
C4: C3 1.530, N5 1.442, H17 1.085, H18 1.090
N5: C4 1.442, C6 1.360, H19 1.003
C6: N5 1.360, C7 1.509, O8 1.220
C7: C6 1.509, H20 1.086, H21 1.090, H22 1.089
O8: C6 1.220
O9: C3 1.411, C10 1.417
C10: O9 1.417, H23 1.086, H24 1.092, H25 1.091
C11: C3 1.536, C12 1.525, C13 1.527, H26 1.092
C12: C11 1.525, H27 1.090, H28 1.090, H29 1.089
C13: C11 1.527, H30 1.088, H31 1.090, H32 1.088

{"atoms": ["C", "O", "C", "C", "N", "C", "C", "O", "O", "C", "C", "C", "C", "H", "H", "H", "H", "H", "H", "H", "H", "H", "H", "H", "H", "H", "H", "H", "H", "H", "H", "H"],
 "positions": [[-0.69, 1.297, 2.36], [-0.548, 1.314, 0.949], [0.538, 0.558, 0.439], [0.406, -0.92, 0.811], [-0.914, -1.445, 0.563], [-1.134, -2.48, -0.291], [-2.583, -2.848, -0.496], [-0.231, -3.086, -0.843], [1.744, 0.923, 1.074], [2.159, 2.267, 0.903], [0.575, 0.865, -1.066], [1.758, 0.187, -1.748], [-0.719, 0.542, -1.809], [-1.456, 2.03, 2.594], [0.24, 1.564, 2.861], [-1.013, 0.319, 2.726], [1.109, -1.516, 0.238], [0.67, -1.02, 1.864], [-1.702, -0.898, 0.856], [-2.738, -3.072, -1.547], [-3.268, -2.061, -0.182], [-2.796, -3.749, 0.077], [2.9, 2.454, 1.674], [2.617, 2.427, -0.075], [1.325, 2.959, 1.025], [0.708, 1.948, -1.12], [1.85, 0.555, -2.77], [1.608, -0.891, -1.801], [2.695, 0.378, -1.227], [-1.591, 0.924, -1.282], [-0.688, 1.005, -2.795], [-0.831, -0.53, -1.959]]}

**C[Si](C)(C)CN(C=O)Cc1ccc(F)cc1**

Bonds of each atom but hydrogen, with their lengths:
C1: Si2 1.869, H17 1.090, H18 1.092, H19 1.092
Si2: C1 1.869, C3 1.866, C4 1.863, C5 1.906
C3: Si2 1.866, H20 1.093, H21 1.091, H22 1.090
C4: Si2 1.863, H23 1.091, H24 1.092, H25 1.088
C5: Si2 1.906, N6 1.461, H26 1.093, H27 1.093
N6: C5 1.461, C7 1.350, C9 1.447
C7: N6 1.350, O8 1.219, H28 1.101
O8: C7 1.219
C9: N6 1.447, C10 1.509, H29 1.091, H30 1.092
C10: C9 1.509, C11 1.395, C16 1.390
C11: C10 1.395, C12 1.388, H31 1.082
C12: C11 1.388, C13 1.386, H32 1.080
C13: C12 1.386, F14 1.341, C15 1.380
F14: C13 1.341
C15: C13 1.380, C16 1.392, H33 1.080
C16: C10 1.390, C15 1.392, H34 1.082

{"atoms": ["C", "Si", "C", "C", "C", "N", "C", "O", "C", "C", "C", "C", "C", "F", "C", "C", "H", "H", "H", "H", "H", "H", "H", "H", "H", "H", "H", "H", "H", "H", "H", "H", "H", "H"],
 "positions": [[-1.671, 0.996, 0.906], [-1.455, -0.854, 0.752], [-3.111, -1.69, 0.958], [-0.25, -1.462, 2.036], [-0.862, -1.299, -1.004], [0.578, -1.46, -1.193], [1.146, -2.635, -0.847], [0.548, -3.566, -0.335], [1.329, -0.434, -1.883], [1.402, 0.868, -1.124], [2.063, 0.927, 0.103], [2.142, 2.116, 0.815], [1.55, 3.247, 0.276], [1.621, 4.399, 0.959], [0.89, 3.228, -0.936], [0.82, 2.024, -1.632], [-0.721, 1.523, 0.818], [-2.104, 1.248, 1.876], [-2.342, 1.382, 0.136], [-3.814, -1.378, 0.182], [-3.005, -2.774, 0.897], [-3.557, -1.448, 1.923], [-0.608, -1.207, 3.034], [0.73, -0.998, 1.909], [-0.123, -2.541, 1.971], [-1.208, -0.546, -1.716], [-1.332, -2.248, -1.276], [2.222, -2.674, -1.075], [2.335, -0.824, -2.046], [0.884, -0.255, -2.864], [2.518, 0.033, 0.509], [2.65, 2.179, 1.766], [0.438, 4.133, -1.315], [0.303, 1.989, -2.582]]}

**COC[C@@H]1C=C1c1ccc(Cl)cc1**

Bonds of each atom but hydrogen, with their lengths:
C1: O2 1.407, H14 1.094, H15 1.095, H16 1.087
O2: C1 1.407, C3 1.417
C3: O2 1.417, C4 1.500, H17 1.098, H18 1.097
C4: C3 1.500, C5 1.506, C6 1.499, H19 1.088
C5: C4 1.506, C6 1.300, H20 1.074
C6: C4 1.499, C5 1.300, C7 1.442
C7: C6 1.442, C8 1.398, C13 1.397
C8: C7 1.398, C9 1.386, H21 1.082
C9: C8 1.386, C10 1.392, H22 1.078
C10: C9 1.392, Cl11 1.731, C12 1.388
Cl11: C10 1.731
C12: C10 1.388, C13 1.389, H23 1.079
C13: C7 1.397, C12 1.389, H24 1.081

{"atoms": ["C", "O", "C", "C", "C", "C", "C", "C", "C", "C", "Cl", "C", "C", "H", "H", "H", "H", "H", "H", "H", "H", "H", "H", "H"],
 "positions": [[3.186, -1.807, -0.354], [1.895, -1.584, 0.16], [0.903, -2.215, -0.631], [-0.431, -1.999, 0.021], [-1.672, -1.76, -0.798], [-1.176, -0.717, -0.201], [-1.164, 0.684, 0.141], [-2.207, 1.533, -0.241], [-2.181, 2.877, 0.095], [-1.1, 3.371, 0.819], [-1.064, 5.049, 1.241], [-0.052, 2.548, 1.206], [-0.087, 1.202, 0.865], [3.419, -2.875, -0.389], [3.287, -1.394, -1.363], [3.891, -1.31, 0.307], [1.133, -3.285, -0.714], [0.899, -1.788, -1.641], [-0.528, -2.489, 0.988], [-2.424, -2.212, -1.417], [-3.042, 1.133, -0.801], [-2.982, 3.539, -0.193], [0.777, 2.959, 1.762], [0.723, 0.54, 1.139]]}